**Computed conformers (isolated molecules, atoms numbered as in the SMILES, hydrogens last, from a machine-learned potential, ±0.4 kJ/mol)**

O=C(O)CCOC(=O)OCOc1ccccc1:

conformer	shape	energy above the lowest (kJ/mol)
1	O1-C2-O3-H18 0°; O1-C2-C4-C5 -21°; C2-C4-C5-O6 -70°; C4-C5-O6-C7 172°; C5-O6-C7-O8 1°	0.00
2	O1-C2-O3-H18 0°; O1-C2-C4-C5 -20°; C2-C4-C5-O6 -70°; C4-C5-O6-C7 173°; C5-O6-C7-O8 2°	0.00
3	O1-C2-O3-H18 0°; O1-C2-C4-C5 169°; C2-C4-C5-O6 176°; C4-C5-O6-C7 82°; C5-O6-C7-O8 -1°	6.14
4	O1-C2-O3-H18 2°; O1-C2-C4-C5 15°; C2-C4-C5-O6 -169°; C4-C5-O6-C7 77°; C5-O6-C7-O8 -170°	8.35
5	O1-C2-O3-H18 0°; O1-C2-C4-C5 -21°; C2-C4-C5-O6 -70°; C4-C5-O6-C7 174°; C5-O6-C7-O8 2°	9.77

O=C(O)COC(=O)OCC1CCC1:

conformer	shape	energy above the lowest (kJ/mol)
1	O1-C2-O3-H14 0°; O1-C2-C4-O5 4°; C2-C4-O5-C6 71°; C4-O5-C6-O7 7°; O5-C6-O8-C9 175°	0.00
2	O1-C2-O3-H14 -1°; O1-C2-C4-O5 4°; C2-C4-O5-C6 73°; C4-O5-C6-O7 5°; O5-C6-O8-C9 180°	1.38
3	O1-C2-O3-H14 0°; O1-C2-C4-O5 4°; C2-C4-O5-C6 74°; C4-O5-C6-O7 5°; O5-C6-O8-C9 180°	2.62
4	O1-C2-O3-H14 2°; O1-C2-C4-O5 -173°; C2-C4-O5-C6 72°; C4-O5-C6-O7 3°; O5-C6-O8-C9 176°	4.18
5	O1-C2-O3-H14 -2°; O1-C2-C4-O5 169°; C2-C4-O5-C6 -70°; C4-O5-C6-O7 -2°; O5-C6-O8-C9 -180°	4.69

O=C(O)COC(=O)OC[C@@H]1CO1:

conformer	shape	energy above the lowest (kJ/mol)
1	O1-C2-O3-H13 -1°; O1-C2-C4-O5 1°; C2-C4-O5-C6 72°; C4-O5-C6-O7 7°; O5-C6-O8-C9 179°	0.00
2	O1-C2-O3-H13 0°; O1-C2-C4-O5 2°; C2-C4-O5-C6 74°; C4-O5-C6-O7 5°; O5-C6-O8-C9 -180°	0.14
3	O1-C2-O3-H13 0°; O1-C2-C4-O5 -4°; C2-C4-O5-C6 -73°; C4-O5-C6-O7 -6°; O5-C6-O8-C9 -180°	2.10
4	O1-C2-O3-H13 2°; O1-C2-C4-O5 -171°; C2-C4-O5-C6 71°; C4-O5-C6-O7 2°; O5-C6-O8-C9 180°	3.72
5	O1-C2-O3-H13 2°; O1-C2-C4-O5 -172°; C2-C4-O5-C6 71°; C4-O5-C6-O7 2°; O5-C6-O8-C9 -180°	4.86

O=C(O)COC(=O)OCCO:

conformer	shape	energy above the lowest (kJ/mol)
1	O1-C2-O3-H12 0°; O1-C2-C4-O5 4°; C2-C4-O5-C6 73°; C4-O5-C6-O7 5°; O5-C6-O8-C9 179°	0.00
2	O1-C2-O3-H12 0°; O1-C2-C4-O5 3°; C2-C4-O5-C6 73°; C4-O5-C6-O7 5°; O5-C6-O8-C9 176°; hydrogen bond O11-H···O7 1.93 Å	0.47
3	O1-C2-O3-H12 0°; O1-C2-C4-O5 3°; C2-C4-O5-C6 73°; C4-O5-C6-O7 6°; O5-C6-O8-C9 -179°	1.75
4	O1-C2-O3-H12 -2°; O1-C2-C4-O5 171°; C2-C4-O5-C6 -71°; C4-O5-C6-O7 -2°; O5-C6-O8-C9 179°	3.51
5	O1-C2-O3-H12 2°; O1-C2-C4-O5 -168°; C2-C4-O5-C6 69°; C4-O5-C6-O7 1°; O5-C6-O8-C9 -179°	5.41